Geometry (computed, gas phase, Å, at the energy minimum):

21
C6H11BO3
B -1.67 -1.17 0.74
C 0.27 0.96 -0.36
H 0.24 -2.16 1.14
O -2.50 -0.60 1.67
C 1.25 2.00 -0.85
H -3.42 -0.71 1.42
H -1.55 -2.10 -0.94
C -0.11 -1.14 1.02
H 1.78 -0.35 0.32
C 0.86 -1.19 -1.35
C 0.69 2.08 0.54
O -2.23 -1.73 -0.36
H 2.28 1.70 -0.95
H 0.91 2.71 -1.58
H 0.06 -0.63 1.97
C 0.75 -0.44 -0.05
H -0.73 1.01 -0.77
H 1.64 -0.80 -2.03
H -0.04 2.85 0.75
H 1.34 1.83 1.37
O 0.18 -2.13 -1.69

Structure: O=C[C@H](CB(O)O)C1CC1

16
C5H5F3O3
C 0.27 -1.87 0.08
F 0.60 2.93 -0.21
H -1.28 -0.57 0.74
F -1.10 2.19 0.88
O 1.14 -1.99 -0.74
F 0.88 1.93 1.67
O -0.38 -2.91 0.62
H -0.02 -3.70 0.21
C 0.17 1.92 0.54
C -0.19 -0.56 0.66
H -0.17 1.49 -2.18
O -1.31 -0.12 -1.81
H 1.35 0.48 -0.42
C -0.46 0.67 -1.51
H 0.21 -0.49 1.67
C 0.29 0.60 -0.19

Structure: O=C[C@H](CC(=O)O)C(F)(F)F

18
C6H8O4
C -1.47 -1.68 0.25
C 0.27 0.54 -2.19
C -0.35 -1.19 -0.56
H -0.42 0.08 -2.92
C -0.10 0.28 -0.74
C 0.46 0.97 1.61
H 1.85 0.17 0.21
H -1.05 0.79 -0.56
H 1.07 1.29 3.34
O -1.53 -1.70 -1.18
C 0.96 0.81 0.20
H 1.31 1.79 -0.13
H 0.52 -1.84 -0.67
O 1.22 1.18 -2.54
O 1.47 1.16 2.48
H -2.11 -0.95 0.73
H -1.41 -2.66 0.71
O -0.69 0.96 1.95

Structure: O=C[C@H](CC(=O)O)[C@H]1CO1